Reaction energies, computed (gas phase, 298.15 K, ±3 kJ/mol):

reaction,type,reaction enthalpy (kJ/mol)
CCC(CB(O)O)(OC)OC + C (methane) → CB(O)O + CCC(C)(OC)OC,exchange of groups with methane,17.3
CCC(CB(O)O)(OC)OC + C (methane) → CC (ethane) + COC(C)(CB(O)O)OC,exchange of groups with methane,9.4